Torsional energies (calculated, gas phase, the rest relaxed at each angle, atoms numbered as in the SMILES, hydrogens last, machine-learned potential, ±0.4 kJ/mol)

**CC#CCO**

C3-C4-O5-H11 angle (degrees),energy (kJ/mol)
0,2
15,2
30,1
45,0
60,0
75,2
90,5
105,7
120,9
135,9
150,8
165,7
180,7
195,7
210,8
225,9
240,9
255,7
270,5
285,2
300,0
315,0
330,1
345,2

**CSCC=O**

C1-S2-C3-C4 angle (degrees),energy (kJ/mol)
0,23
15,19
30,12
45,5
60,0
75,0
90,5
105,11
120,13
135,13
150,12
165,12
180,13
195,12
210,12
225,13
240,13
255,11
270,5
285,0
300,0
315,5
330,12
345,19

**[C-]#[N+]Cc1ccc([N+](=O)[O-])cc1**

C6-C7-N8-O9 angle (degrees),energy (kJ/mol)
0,0
15,1
30,4
45,9
60,15
75,20
90,23
105,20
120,15
135,9
150,4
165,1
180,0
195,1
210,4
225,9
240,15
255,20
270,23
285,20
300,15
315,9
330,4
345,1

**C=C[P@@H]C**

C1-C2-P3-C4 angle (degrees),energy (kJ/mol)
0,3
15,0
30,0
45,3
60,6
75,7
90,5
105,2
120,1
135,0
150,1
165,4
180,6
195,8
210,6
225,4
240,2
255,3
270,4
285,7
300,10
315,12
330,11
345,7

**C=C[C@@H]1C[C@@H]1CC#N**

C1-C2-C3-C4 angle (degrees),energy (kJ/mol)
0,1
15,5
30,10
45,17
60,20
75,18
90,14
105,9
120,7
135,7
150,7
165,6
180,5
195,3
210,2
225,3
240,6
255,9
270,11
285,10
300,7
315,3
330,0
345,0

**Br/C=C/CBr**

C2-C3-C4-Br5 angle (degrees),energy (kJ/mol)
0,4
15,5
30,8
45,10
60,11
75,8
90,3
105,0
120,0
135,2
150,7
165,12
180,15
195,12
210,7
225,2
240,0
255,0
270,3
285,8
300,11
315,10
330,8
345,5